Proton affinities, calculated (isolated molecules, 298.15 K, ±1.8 kJ/mol):

**CC(C#N)S(C)=O**

ion formed,atom,proton affinity (kJ/mol)
CC(C#N)S(C)=[OH+],O,842.5
CC(C#[NH+])S(C)=O,N,783.8

**C1CC2COC2O1**

ion formed,atom,proton affinity (kJ/mol)
C1CC2COC2[OH+]1,O,813.4

**C#Cc1ccnc(F)c1**

ion formed,atom,proton affinity (kJ/mol)
C#Cc1cc[nH+]c(F)c1,N,885.9

**OOCS**

ion formed,atom,proton affinity (kJ/mol)
OOC[SH2+],S,770.9
O[OH+]CS,O,724.6

**OOCC=CC1CC1**

ion formed,atom,proton affinity (kJ/mol)
O[OH+]CC=CC1CC1,O,783.7
[OH2+]OCC=CC1CC1,O,775.9

**C=C(CC#N)C1CC1**

ion formed,atom,proton affinity (kJ/mol)
C=C(CC#[NH+])C1CC1,N,803.7

**CC(C)C(C)N**

ion formed,atom,proton affinity (kJ/mol)
CC(C)C(C)[NH3+],N,933.0